Calculated positions (Å) and forces (eV/Å, ±0.009), distorted molecules. Atoms in the order of the SMILES, hydrogens last

CC/C(=N/Cc1ccc(N)cc1)OC

Energy above the relaxed shape: 0.332 eV

{"atoms": ["C", "C", "C", "N", "C", "C", "C", "C", "C", "N", "C", "C", "O", "C", "H", "H", "H", "H", "H", "H", "H", "H", "H", "H", "H", "H", "H", "H", "H", "H"],
 "positions": [[0.276, -2.077, 2.816], [1.634, -1.517, 2.532], [1.68, -0.653, 1.297], [0.656, -0.394, 0.623], [0.762, 0.391, -0.548], [-0.578, 0.699, -1.207], [-0.698, 1.748, -2.093], [-1.934, 1.977, -2.757], [-3.016, 1.203, -2.455], [-4.237, 1.428, -3.163], [-2.954, 0.178, -1.544], [-1.731, -0.085, -0.924], [2.871, -0.166, 0.866], [4.021, -0.335, 1.649], [-0.097, -2.631, 1.987], [-0.467, -1.244, 2.953], [0.299, -2.699, 3.695], [2.038, -0.922, 3.37], [2.392, -2.327, 2.379], [1.224, 1.381, -0.278], [1.408, -0.085, -1.304], [0.169, 2.386, -2.348], [-1.94, 2.778, -3.474], [-4.377, 2.356, -3.461], [-5.027, 1.147, -2.637], [-3.784, -0.463, -1.347], [-1.659, -0.888, -0.2], [3.911, 0.073, 2.673], [4.268, -1.401, 1.757], [4.855, 0.189, 1.159]],
 "forces": [[-0.937, 1.412, 0.432], [1.471, 0.049, -0.261], [0.113, -0.144, 0.085], [-1.104, -0.836, 0.492], [0.204, 1.667, -0.794], [-0.477, -0.936, 0.951], [-0.501, 0.364, -0.966], [2.405, 0.324, 0.781], [-2.131, 0.696, -1.349], [0.96, -1.012, 0.255], [1.619, -0.515, 0.715], [0.358, 0.478, -0.236], [0.262, 0.32, -0.152], [0.744, -0.252, 0.885], [-0.15, -0.561, -0.633], [0.745, -0.776, 0.061], [-0.07, -0.187, 0.315], [-0.297, -0.242, -0.142], [-0.623, 0.436, 0.156], [-0.137, -0.764, -0.424], [0.002, 0.127, 0.302], [-0.551, -0.435, 0.248], [-0.443, 0.112, -0.203], [0.095, 1.105, -0.351], [-0.697, -0.36, 0.433], [-0.538, -0.139, 0.074], [0.106, 0.076, -0.072], [-0.046, -0.046, -0.539], [0.097, 0.277, -0.125], [-0.478, -0.239, 0.061]]}

C=C/C=C/CO[C@@H](C=C)c1cccs1

Energy above the relaxed shape: 1.777 eV

{"atoms": ["C", "C", "C", "C", "C", "O", "C", "C", "C", "C", "C", "C", "C", "S", "H", "H", "H", "H", "H", "H", "H", "H", "H", "H", "H", "H", "H", "H"],
 "positions": [[-0.904, -3.376, 2.919], [0.121, -2.367, 2.729], [0.506, -1.856, 1.39], [1.446, -0.99, 1.146], [1.796, -0.494, -0.224], [1.651, 0.945, -0.298], [0.319, 1.484, -0.093], [0.397, 3.016, -0.146], [1.452, 3.657, -0.422], [-0.539, 0.805, -1.143], [-1.758, 0.184, -0.998], [-2.33, -0.243, -2.265], [-1.682, 0.235, -3.29], [-0.286, 1.191, -2.808], [-1.124, -3.664, 3.883], [-1.462, -3.663, 2.032], [0.672, -2.044, 3.462], [-0.073, -2.22, 0.537], [2.055, -0.649, 1.992], [1.214, -0.98, -0.931], [2.818, -0.616, -0.496], [-0.022, 1.13, 0.79], [-0.574, 3.419, 0.038], [1.401, 4.807, -0.403], [2.437, 3.208, -0.557], [-2.086, -0.177, 0.044], [-3.277, -0.809, -2.257], [-2.002, 0.168, -4.308]],
 "forces": [[3.718, 4.401, -2.703], [-5.198, -4.487, -4.512], [-2.56, -1.971, 0.56], [2.356, 1.27, 0.201], [0.022, 1.892, 1.777], [0.104, 0.339, 0.161], [2.1, -0.47, -3.409], [-3.472, -4.271, 0.599], [3.659, 4.523, -0.429], [-1.529, 1.764, -0.283], [0.558, -1.655, 1.603], [-2.113, -0.769, 3.829], [1.694, 1.563, -1.977], [-0.278, -0.768, -0.553], [-0.606, -0.852, 1.698], [-0.028, -0.25, 0.409], [2.739, 1.661, 4.287], [-0.022, -0.043, 0.229], [-0.134, 0.181, -0.38], [-1.318, -0.843, -1.481], [0.854, -0.322, 0.09], [-1.203, -0.713, 3.165], [-0.32, 0.701, 0.039], [0.237, -1.906, -0.191], [-0.523, 0.037, -0.096], [0.264, 0.684, -1.847], [0.705, 0.318, -0.391], [0.293, -0.012, -0.395]]}

C[Si](C)(C)/C=C/[C@@H](C=O)Oc1ccccc1

Energy above the relaxed shape: 0.607 eV

{"atoms": ["C", "Si", "C", "C", "C", "C", "C", "C", "O", "O", "C", "C", "C", "C", "C", "C", "H", "H", "H", "H", "H", "H", "H", "H", "H", "H", "H", "H", "H", "H", "H", "H", "H", "H"],
 "positions": [[-3.497, -0.991, 0.685], [-1.947, -0.335, 1.561], [-2.536, 0.99, 2.718], [-1.102, -1.735, 2.478], [-0.809, 0.433, 0.326], [-1.02, 0.461, -0.988], [-0.116, 1.094, -2.006], [-0.752, 2.298, -2.596], [-1.679, 2.178, -3.386], [1.146, 1.486, -1.482], [2.077, 0.54, -1.194], [3.305, 1.088, -0.818], [4.381, 0.209, -0.538], [4.257, -1.164, -0.725], [2.996, -1.666, -1.109], [1.956, -0.828, -1.397], [-3.243, -1.762, -0.06], [-3.998, -0.21, 0.081], [-4.211, -1.39, 1.367], [-1.616, 1.399, 3.267], [-3.014, 1.841, 2.233], [-3.185, 0.617, 3.528], [-0.869, -2.537, 1.787], [-0.261, -1.358, 2.969], [-1.805, -2.126, 3.227], [0.129, 0.784, 0.668], [-1.967, 0.073, -1.448], [0.063, 0.323, -2.866], [-0.287, 3.271, -2.22], [3.391, 2.152, -0.703], [5.316, 0.655, -0.189], [5.053, -1.779, -0.449], [2.863, -2.738, -1.226], [0.956, -1.248, -1.726]],
 "forces": [[0.921, 0.517, -1.373], [-1.33, -0.416, -0.309], [1.419, 0.597, 1.568], [-1.948, -0.038, -0.578], [-0.43, -0.629, -0.285], [-1.342, -0.1, -0.686], [1.456, -2.395, -0.85], [-0.822, 0.635, -0.791], [1.194, 0.72, 1.061], [-0.98, 0.294, -0.05], [1.02, 0.635, -0.583], [0.611, -1.472, 0.546], [-0.431, 1.056, -0.295], [-1.895, 1.131, 0.138], [1.563, -0.697, -0.015], [-2.6, -0.176, -0.343], [-0.038, -0.005, 0.357], [0.212, -0.142, 0.477], [-0.535, -0.351, 0.595], [-1.137, -0.352, -0.691], [-0.017, -0.143, -0.075], [0.083, 0.042, -0.435], [0.283, -0.096, -0.01], [1.536, 0.286, 0.756], [0.216, 0.059, -0.141], [0.943, 0.566, 0.329], [0.875, 0.369, 0.532], [-0.39, 1.311, 1.244], [-0.754, -0.693, -0.605], [0.056, 0.2, 0.02], [-0.242, -0.289, -0.173], [1.032, -1.07, 0.156], [0.015, 0.169, 0.007], [1.453, 0.477, 0.502]]}

O=C=NCB(O)O

Energy above the relaxed shape: 0.232 eV

{"atoms": ["O", "C", "N", "C", "B", "O", "O", "H", "H", "H", "H"],
 "positions": [[2.099, 1.12, -2.835], [1.421, 0.758, -1.947], [0.6, 0.478, -1.1], [0.694, -0.12, 0.258], [-0.766, -0.326, 0.814], [-0.945, -0.81, 2.06], [-1.915, -0.062, 0.026], [1.181, -1.016, 0.284], [1.2, 0.621, 0.894], [-1.841, -0.94, 2.319], [-1.667, 0.279, -0.821]],
 "forces": [[-0.305, -0.298, 0.385], [0.02, 0.28, -0.032], [0.479, -0.559, 0.184], [-1.71, 3.323, -0.29], [-2.12, 0.245, -1.175], [1.194, 0.055, -0.004], [1.438, -0.582, 1.802], [1.614, -2.256, -0.208], [0.047, -0.436, -0.055], [-0.91, -0.046, 0.089], [0.253, 0.274, -0.695]]}

C/C=C(\O)CC(C)C

Energy above the relaxed shape: 0.870 eV

{"atoms": ["C", "C", "C", "O", "C", "C", "C", "C", "H", "H", "H", "H", "H", "H", "H", "H", "H", "H", "H", "H", "H", "H"],
 "positions": [[-1.035, 3.195, 0.481], [-0.09, 2.101, 0.121], [-0.481, 0.993, -0.53], [-1.759, 0.739, -0.949], [0.504, -0.138, -0.755], [0.147, -1.427, -0.179], [0.134, -1.357, 1.362], [1.096, -2.516, -0.573], [-1.194, 3.424, 1.487], [-2.01, 3.044, -0.042], [-0.711, 4.195, -0.043], [0.981, 2.116, 0.461], [-1.741, -0.072, -1.552], [0.603, -0.307, -1.906], [1.531, 0.191, -0.421], [-0.884, -1.851, -0.537], [-0.563, -0.568, 1.685], [1.123, -0.964, 1.695], [-0.136, -2.287, 1.884], [1.156, -2.673, -1.635], [0.869, -3.559, -0.121], [2.135, -2.287, -0.196]],
 "forces": [[-0.16, 2.089, -3.862], [0.229, -0.381, 0.552], [1.258, -0.734, 0.344], [0.016, -1.24, -1.168], [1.052, 1.738, -2.939], [-2.239, -3.074, 1.601], [-0.099, 1.169, 0.162], [1.675, -1.941, 1.064], [-0.057, 0.008, 1.604], [0.572, -0.256, 0.733], [-0.211, -1.593, 1.13], [-1.308, 0.102, -0.396], [0.03, 1.782, 1.376], [-0.091, 0.416, 1.595], [-1.069, -0.378, -0.235], [1.38, 1.228, 0.556], [-0.002, -0.339, -0.046], [-0.457, -0.642, -0.103], [0.294, 0.26, -0.4], [0.043, 0.087, -0.563], [0.001, 1.804, -0.556], [-0.856, -0.102, -0.45]]}

CC#C[C@@H]1CC[C@@H]1c1ccc(C)cc1

Energy above the relaxed shape: 0.228 eV

{"atoms": ["C", "C", "C", "C", "C", "C", "C", "C", "C", "C", "C", "C", "C", "C", "H", "H", "H", "H", "H", "H", "H", "H", "H", "H", "H", "H", "H", "H", "H", "H"],
 "positions": [[-1.722, -3.076, -1.389], [-0.395, -2.526, -0.98], [0.689, -2.063, -0.721], [1.97, -1.467, -0.374], [2.643, -2.14, 0.854], [1.973, -1.081, 1.752], [1.833, -0.174, 0.512], [0.671, 0.745, 0.318], [-0.592, 0.476, 0.845], [-1.661, 1.334, 0.61], [-1.509, 2.482, -0.166], [-2.678, 3.384, -0.448], [-0.246, 2.752, -0.691], [0.824, 1.9, -0.45], [-2.493, -2.367, -0.995], [-1.884, -4.012, -0.799], [-1.812, -3.225, -2.375], [2.585, -1.355, -1.265], [2.406, -3.185, 1.029], [3.723, -2.007, 0.815], [1.002, -1.433, 2.098], [2.533, -0.687, 2.598], [2.759, 0.39, 0.385], [-0.749, -0.41, 1.445], [-2.629, 1.107, 1.038], [-3.372, 3.401, 0.389], [-2.348, 4.403, -0.641], [-3.226, 3.043, -1.327], [-0.097, 3.643, -1.288], [1.796, 2.135, -0.862]],
 "forces": [[0.453, 0.831, 5.535], [-0.676, -0.341, -0.699], [0.017, 0.007, 0.013], [-0.035, -0.016, 0.073], [0.009, 0.015, -0.001], [0.006, -0.003, 0.014], [0.019, 0.01, -0.001], [-0.017, 0.025, -0.022], [0.007, -0.013, 0.012], [0.005, -0.008, -0.005], [0.005, -0.006, -0.007], [0.035, 0.003, -0.01], [-0.018, 0.005, 0.007], [-0.033, -0.016, 0.03], [0.448, -0.517, -0.641], [0.058, 0.536, -0.771], [-0.287, -0.523, -3.492], [0.0, -0.004, -0.018], [-0.002, -0.005, -0.002], [-0.003, -0.003, 0.004], [0.001, 0.005, 0.001], [-0.005, -0.004, -0.012], [0.005, 0.004, 0.0], [-0.002, 0.006, -0.006], [0.0, 0.0, -0.001], [-0.011, 0.002, 0.009], [-0.004, 0.003, 0.005], [-0.009, -0.003, -0.003], [-0.001, 0.001, 0.0], [0.032, 0.007, -0.015]]}

O=C(O)CCC(=O)Cc1ccc(C(F)(F)F)cc1

Energy above the relaxed shape: 1.562 eV

{"atoms": ["O", "C", "O", "C", "C", "C", "O", "C", "C", "C", "C", "C", "C", "F", "F", "F", "C", "C", "H", "H", "H", "H", "H", "H", "H", "H", "H", "H", "H"],
 "positions": [[-1.969, 2.375, -2.564], [-2.424, 1.382, -3.054], [-3.341, 1.519, -4.055], [-2.193, -0.041, -2.597], [-1.298, -0.036, -1.429], [-1.806, 0.645, -0.185], [-2.961, 0.612, 0.061], [-0.892, 1.414, 0.622], [0.262, 0.545, 1.083], [1.559, 0.734, 0.615], [2.655, -0.149, 1.015], [2.375, -1.192, 1.909], [3.514, -2.09, 2.135], [4.745, -1.439, 2.219], [3.541, -3.118, 1.301], [3.41, -2.621, 3.421], [1.021, -1.357, 2.426], [0.073, -0.501, 1.915], [-3.405, 2.45, -4.277], [-1.902, -0.53, -3.399], [-3.168, -0.427, -2.319], [-0.32, 0.387, -1.776], [-1.087, -1.074, -1.132], [-1.436, 1.724, 1.549], [-0.404, 2.293, 0.069], [1.77, 1.539, -0.036], [3.635, 0.092, 0.644], [0.913, -2.189, 3.019], [-0.96, -0.737, 2.343]],
 "forces": [[0.941, 0.182, 0.569], [-1.53, 0.819, -0.409], [0.345, -1.362, 0.017], [-2.906, 3.245, 2.755], [2.663, -0.709, 0.001], [0.578, 0.248, -2.503], [-2.895, -0.409, 0.808], [2.409, 1.598, 1.948], [1.345, 1.092, -1.497], [1.39, -1.704, 1.071], [-2.853, 1.376, -0.004], [-1.068, 1.708, -1.134], [1.051, -0.488, 3.687], [-1.694, -1.022, -1.193], [0.647, 0.412, -0.081], [-0.109, 0.015, -1.247], [3.921, 1.489, -2.962], [-3.112, -2.58, 3.275], [0.116, 0.288, 0.178], [1.794, -2.741, -3.539], [-0.286, -0.042, -0.038], [-0.596, -0.262, 0.693], [0.081, 0.132, -0.077], [0.352, 0.206, -0.958], [-1.203, -1.127, 0.631], [0.242, 0.708, -0.602], [0.209, -0.305, 0.003], [-1.007, -1.454, 1.467], [1.177, 0.687, -0.86]]}